Geometry of N#CCCNC(=O)[C@H](N)F, C5H8FN3O (computed, gas phase, Å, at the energy minimum):

18
N#CCCNC(=O)[C@H](N)F C5H8FN3O
N 0.769 -0.132 -0.103
N -1.707 -0.281 -2.681
C -1.033 0.555 -2.251
H 1.688 0.403 -1.868
C 1.108 0.875 -1.079
C 0.281 0.233 1.107
H -1.402 -1.858 0.751
C -0.139 1.550 -1.662
C -0.106 -0.949 2.005
F -1.062 -0.497 2.897
N -0.541 -2.063 1.242
H -0.667 2.072 -0.865
H 0.677 -1.098 -0.368
H 1.717 1.638 -0.600
H 0.142 2.278 -2.422
O 0.197 1.386 1.477
H 0.763 -1.236 2.597
H -0.683 -2.875 1.823

Rotational constants (GHz): 2.065, 0.831, 0.708